# Deprotonation enthalpies, computed (gas phase, 298.15 K, from a machine-learned potential, ±0.5 kcal/mol)

## FC(F)(F)C1CCON1

ion formed: atom | deprotonation enthalpy (kcal/mol)
FC(F)(F)C1CCO[N-]1: N | 371.3

## FC(F)(F)C1CCSN1

FC(F)(F)C1CCS[N-]1: N | 363.4

## FC(F)(F)C1CNC1

FC(F)(F)C1C[N-]C1: N | 385.6